## Heats of reaction, calculated (isolated molecules, 298.15 K, from a machine-learned potential, ±4 kJ/mol)

reaction	type	heat of reaction (kJ/mol)	Gibbs energy of reaction (kJ/mol)	log10 K
O=[N+]([O-])c1ccc([SiH2]OCC2CO2)cc1 + ClCl (chlorine) → O=[N+]([O-])c1ccc([SiH2]OC(Cl)C2CO2)cc1 + Cl (hydrogen chloride)	chlorination of a saturated carbon	-129	-128	22.4
O=C(NCc1ccccc1)OCO + ClCl (chlorine) → O=C(NCc1ccc(Cl)cc1)OCO + Cl (hydrogen chloride)	chlorination of the aromatic ring	-123	-120	21.0
Cc1ccc(COC(=S)CC(F)F)cc1 + O[N+](=O)[O-] (nitric acid) → Cc1ccc(COC(=S)CC(F)F)cc1[N+](=O)[O-] + O (water)	nitration of the aromatic ring with nitric acid	-118	-106	18.6
COP(OC)OCC1CO1 + C (methane) → CC1CO1 (methyloxirane) + COP(OC)OC (trimethyl phosphite)	exchange of groups with methane	21	9	-1.6